Calculated conformers of CCOc1[nH]ncc1[C@H](S)C(=O)c1occ(C)c1S(C)(=O)=O (isolated molecules, atoms numbered as in the SMILES, hydrogens last, ±0.4 kJ/mol):

| conformer | shape | relative energy (kJ/mol) |
| --- | --- | --- |
| 1 | C1-C2-O3-C4 -158°; C2-O3-C4-N5 -68°; C7-C8-C9-S10 -122°; C8-C9-S10-H31 -56°; C8-C9-C11-O12 13° | 0.0 |
| 2 | C1-C2-O3-C4 -66°; C2-O3-C4-N5 -78°; C7-C8-C9-S10 -38°; C8-C9-S10-H31 160°; C8-C9-C11-O12 -133° | 6.1 |
| 3 | C1-C2-O3-C4 -73°; C2-O3-C4-N5 -82°; C7-C8-C9-S10 69°; C8-C9-S10-H31 -80°; C8-C9-C11-O12 91° | 12.5 |
| 4 | C1-C2-O3-C4 -163°; C2-O3-C4-N5 -70°; C7-C8-C9-S10 -123°; C8-C9-S10-H31 162°; C8-C9-C11-O12 22° | 14.1 |
| 5 | C1-C2-O3-C4 -64°; C2-O3-C4-N5 121°; C7-C8-C9-S10 -93°; C8-C9-S10-H31 -156°; C8-C9-C11-O12 130° | 15.2 |